**Vibrations (computed, gas phase, harmonic)**

**CS(=O)(=O)/C=C(\c1ccc(N)cc1)C1CC1, C12H15NO2S**

Frequencies (harmonic, cm-1): 40, 52, 52, 65, 100, 136, 148, 190, 205, 226, 254, 294, 308, 332, 344, 388, 399, 419, 443, 491, 514, 539, 552, 598, 634, 674, 690, 739, 756, 781, 815, 832, 837, 841, 852, 857, 907, 936, 964, 975, 981, 985, 1027, 1041, 1054, 1087, 1092, 1135, 1138, 1149, 1161, 1202, 1206, 1212, 1244, 1313, 1315, 1334, 1350, 1360, 1366, 1421, 1457, 1462, 1466, 1472, 1514, 1557, 1620, 1652, 1656, 1673, 3061, 3143, 3159, 3165, 3168, 3174, 3178, 3182, 3194, 3200, 3220, 3235, 3251, 3572, 3677
Zero-point energy: 157.9 kcal/mol
Entropy at 298.15 K (vibrations below 60 cm^-1 counted as 60): 528.1 J/(mol K)
Rotational constants (GHz): 0.607, 0.376, 0.262

**C=C[C@@H](C[C@H](C=C)C1CCC1)c1ccc(C)cc1, C18H24**

Frequencies (harmonic, cm-1): 13, 23, 31, 46, 58, 66, 82, 108, 113, 138, 179, 185, 207, 244, 280, 301, 340, 362, 374, 402, 413, 433, 459, 509, 552, 569, 626, 650, 659, 698, 735, 783, 789, 812, 829, 840, 853, 881, 902, 911, 932, 935, 938, 958, 961, 982, 985, 1000, 1010, 1018, 1024, 1029, 1040, 1044, 1064, 1074, 1122, 1127, 1129, 1166, 1175, 1202, 1204, 1220, 1228, 1241, 1253, 1257, 1260, 1264, 1272, 1290, 1300, 1312, 1327, 1329, 1332, 1354, 1374, 1384, 1396, 1417, 1444, 1452, 1464, 1481, 1489, 1496, 1497, 1503, 1516, 1552, 1622, 1663, 1687, 1690, 3021, 3024, 3026, 3038, 3039, 3046, 3055, 3066, 3068, 3104, 3110, 3117, 3121, 3126, 3130, 3141, 3141, 3153, 3162, 3165, 3179, 3183, 3231, 3237
Zero-point energy: 232.5 kcal/mol
Entropy at 298.15 K (vibrations below 60 cm^-1 counted as 60): 592.7 J/(mol K)
Rotational constants (GHz): 0.789, 0.188, 0.180

**CC(C)(C)CCCCCc1ccccc1, C15H24**

Frequencies (harmonic, cm-1): 15, 20, 33, 75, 93, 123, 125, 183, 226, 240, 267, 279, 293, 304, 336, 360, 367, 410, 411, 412, 480, 493, 499, 584, 629, 710, 730, 754, 759, 768, 814, 859, 866, 918, 929, 941, 950, 952, 957, 959, 986, 1004, 1016, 1019, 1038, 1049, 1063, 1082, 1090, 1111, 1117, 1154, 1171, 1181, 1199, 1233, 1238, 1262, 1285, 1296, 1306, 1329, 1336, 1352, 1355, 1370, 1386, 1392, 1400, 1401, 1412, 1428, 1480, 1485, 1486, 1488, 1492, 1493, 1494, 1501, 1508, 1514, 1514, 1524, 1533, 1632, 1654, 3000, 3019, 3020, 3022, 3024, 3027, 3030, 3040, 3042, 3057, 3066, 3085, 3090, 3095, 3095, 3099, 3101, 3106, 3109, 3166, 3167, 3184, 3192, 3206
Zero-point energy: 223.0 kcal/mol
Entropy at 298.15 K (vibrations below 60 cm^-1 counted as 60): 532.1 J/(mol K)
Rotational constants (GHz): 1.013, 0.276, 0.242

**C=CCN/C=C\C(C)(C)C, C9H17N**

Frequencies (harmonic, cm-1): 56, 61, 107, 124, 169, 211, 248, 253, 283, 291, 301, 323, 381, 390, 421, 520, 562, 584, 630, 703, 717, 770, 898, 915, 941, 943, 948, 951, 961, 971, 1022, 1047, 1052, 1060, 1121, 1201, 1238, 1244, 1266, 1298, 1318, 1342, 1390, 1398, 1402, 1414, 1440, 1452, 1482, 1484, 1488, 1490, 1492, 1509, 1514, 1529, 1693, 1707, 3023, 3025, 3030, 3030, 3067, 3094, 3101, 3103, 3107, 3108, 3116, 3142, 3156, 3158, 3179, 3245, 3612
Zero-point energy: 153.0 kcal/mol
Entropy at 298.15 K (vibrations below 60 cm^-1 counted as 60): 448.4 J/(mol K)
Rotational constants (GHz): 2.488, 0.689, 0.639

**SC[P@@H]c1cccs1, C5H7PS2**

Frequencies (harmonic, cm-1): 35, 60, 133, 186, 228, 252, 305, 409, 491, 580, 631, 643, 722, 737, 757, 766, 847, 860, 871, 916, 927, 954, 1027, 1077, 1106, 1157, 1206, 1251, 1370, 1442, 1450, 1546, 2380, 2689, 3061, 3125, 3210, 3225, 3249
Zero-point energy: 65.6 kcal/mol
Entropy at 298.15 K (vibrations below 60 cm^-1 counted as 60): 399.1 J/(mol K)
Rotational constants (GHz): 2.043, 0.796, 0.737

**FCBC(F)(F)F, C2H3BF4**

Frequencies (harmonic, cm-1): 15, 109, 139, 307, 313, 335, 454, 525, 531, 650, 815, 952, 967, 1025, 1137, 1140, 1177, 1264, 1327, 1409, 1427, 2715, 3007, 3044
Zero-point energy: 35.4 kcal/mol
Entropy at 298.15 K (vibrations below 60 cm^-1 counted as 60): 358.8 J/(mol K)
Rotational constants (GHz): 5.116, 1.301, 1.280